Bonds broken and formed (computed, gas phase, 298.15 K, bond dissociation enthalpies in kcal/mol, machine-learned potential, ±0.6 kcal/mol)

NC(=O)c1cccc(Cc2ccccc2)c1 + F → FCc1ccccc1 + NC(=O)c1ccccc1
Broken: C-C in NC(=O)c1cccc(Cc2ccccc2)c1 91.3, F-H in F 136.3
Formed: C-F in FCc1ccccc1 98.9, C-H in NC(=O)c1ccccc1 112.9
ΔH = 227.6 - 211.8 = 15.8 kcal/mol